Calculated reaction enthalpies from bond strengths (isolated molecules, 298.15 K, bond dissociation enthalpies in kcal/mol, ±0.5 kcal/mol)

CN=C(CO)CC(C)(C)C + methane, C -> CCC(CC(C)(C)C)=NC + water, O: ΔH -5.5 kcal/mol
  broken: C-O in CN=C(CO)CC(C)(C)C 86.3, C-H in methane, C 104.7
  formed: C-C in CCC(CC(C)(C)C)=NC 77.9, O-H in water, O 118.6

CN=C(CO)CS(C)(=O)=O + hydrogen chloride, Cl -> CN=C(CS(C)(=O)=O)C(O)Cl + hydrogen, [H][H]: ΔH 12.8 kcal/mol
  broken: C-H in CN=C(CO)CS(C)(=O)=O 81.8, Cl-H in hydrogen chloride, Cl 103.0
  formed: C-Cl in CN=C(CS(C)(=O)=O)C(O)Cl 67.9, H-H in hydrogen, [H][H] 104.1